## Reaction thermochemistry (calculated, isolated molecules, 298.15 K, ±3 kJ/mol)

reaction: heat of reaction (kJ/mol)
- C=CC(=O)C[N+](=O)[O-] + hydrogen ([H][H]) = C=CC(O)C[N+](=O)[O-]: -78
- C=CC(=O)C[N+](=O)[O-] + water (O) = CC(O)C(=O)C[N+](=O)[O-]: -49
- C=CC(=O)C[N+](=O)[O-] + hydrogen chloride (Cl) = CC(Cl)C(=O)C[N+](=O)[O-]: -59
- C=CC(=O)C[N+](=O)[O-] + methanol (CO) = C=CC(O)(C[N+](=O)[O-])OC: -54
- C=CC(=O)C[Si](C)(C)C + water (O) = CC(O)C(=O)C[Si](C)(C)C: -57
- C=CC(=O)C[Si](C)(C)C + chlorine (ClCl) = C=CC(=O)C(Cl)[Si](C)(C)C + hydrogen chloride (Cl): -109
- C=CC(=O)C[Si](C)(C)C + methanol (CO) = C=CC(O)(C[Si](C)(C)C)OC: -20
- C=CC(=O)C[Si](C)(C)C + chlorine (ClCl) = C=CC(=O)C[Si](C)(C)CCl + hydrogen chloride (Cl): -107
- C=CC(=O)Cc1ccc(C#N)cc1 + methylamine (CN) = C=CC(Cc1ccc(C#N)cc1)=NC + water (O): -8
- C=CC(=O)Cc1ccc(C#N)cc1 + methane (C) = propene (C=CC) + N#Cc1ccc(CC=O)cc1: 42
- C=CC(=O)Cc1ccc(C#N)cc1 + bromine (BrBr) = N#Cc1ccc(CC(=O)C(Br)CBr)cc1: -113
- C=CC(=O)Cc1ccc(C#N)cc1 + water (O) = N#Cc1ccc(CC(=O)CCO)cc1: -44